Bond dissociation enthalpies (calculated, gas phase, 298.15 K, some bonds left out, from a machine-learned potential, ±0.5 kcal/mol)

NCc1cccc(C(=O)OCF)c1

| bond | radicals formed | bond dissociation enthalpy (kcal/mol) |
| --- | --- | --- |
| C-N | [NH2] + [CH2]c1cccc(C(=O)OCF)c1 | 73.8 |
| C-H | N[CH]c1cccc(C(=O)OCF)c1 + [H] | 80.1 |
| C-O | NCc1cccc(C([O])=O)c1 + [CH2]F | 93.6 |
| C-O | NCc1cccc([C]=O)c1 + [O]CF | 94.8 |
| C-C | [CH2]N + O=C(OCF)c1c[c]ccc1 | 96.0 |
| N-H | [NH]Cc1cccc(C(=O)OCF)c1 + [H] | 100.0 |
| C-H | NCc1cccc(C(=O)O[CH]F)c1 + [H] | 101.2 |
| C-C | NCc1c[c]ccc1 + O=[C]OCF | 108.1 |
| C-H | NCc1c[c]cc(C(=O)OCF)c1 + [H] | 112.8 |
| C-H | NCc1[c]ccc(C(=O)OCF)c1 + [H] | 113.0 |
| C-H | NCc1[c]c(C(=O)OCF)ccc1 + [H] | 113.9 |
| C-H | NCc1cc[c]c(C(=O)OCF)c1 + [H] | 113.9 |
| C-F | [CH2]OC(=O)c1cccc(CN)c1 + [F] | 114.6 |

CC(O)C(O)CCl

| bond | radicals formed | bond dissociation enthalpy (kcal/mol) |
| --- | --- | --- |
| C-C | C[CH]O + O[CH]CCl | 83.9 |
| C-Cl | [CH2]C(O)C(C)O + [Cl] | 86.1 |
| C-C | [CH3] + O[CH]C(O)CCl | 87.0 |
| C-C | CC(O)[CH]O + [CH2]Cl | 87.4 |
| C-H | C[C](O)C(O)CCl + [H] | 93.5 |
| C-H | CC(O)[C](O)CCl + [H] | 95.8 |
| C-O | CC(O)[CH]CCl + [OH] | 96.7 |
| C-O | C[CH]C(O)CCl + [OH] | 97.3 |
| C-H | CC(O)C(O)[CH]Cl + [H] | 98.9 |
| C-H | [CH2]C(O)C(O)CCl + [H] | 103.0 |
| O-H | CC([O])C(O)CCl + [H] | 107.5 |
| O-H | CC(O)C([O])CCl + [H] | 108.5 |

CC(=O)NCOC(=O)CC(=O)O

| bond | radicals formed | bond dissociation enthalpy (kcal/mol) |
| --- | --- | --- |
| C-C | [CH2]C(=O)OCNC(C)=O + O=[C]O | 87.0 |
| C-C | CC(=O)NCO[C]=O + [CH2]C(=O)O | 88.4 |
| C-O | [CH2]NC(C)=O + [O]C(=O)CC(=O)O | 89.2 |
| C-C | [CH3] + O=[C]NCOC(=O)CC(=O)O | 90.4 |
| C-H | CC(=O)NCOC(=O)[CH]C(=O)O + [H] | 96.0 |
| C-H | [CH2]C(=O)NCOC(=O)CC(=O)O + [H] | 98.9 |
| C-N | C[C]=O + [NH]COC(=O)CC(=O)O | 99.5 |
| C-N | CC([NH])=O + [CH2]OC(=O)CC(=O)O | 100.3 |
| C-H | CC(=O)N[CH]OC(=O)CC(=O)O + [H] | 100.3 |
| C-O | CC(=O)NC[O] + O=[C]CC(=O)O | 102.2 |
| C-O | CC(=O)NCOC(=O)C[C]=O + [OH] | 110.2 |
| O-H | CC(=O)NCOC(=O)CC([O])=O + [H] | 111.2 |
| N-H | CC(=O)[N]COC(=O)CC(=O)O + [H] | 111.4 |

CC(=O)NCNc1cccc(C)c1

| bond | radicals formed | bond dissociation enthalpy (kcal/mol) |
| --- | --- | --- |
| C-N | [CH2]NC(C)=O + Cc1cccc([NH])c1 | 70.1 |
| C-C | [CH3] + Cc1cccc(NCN[C]=O)c1 | 89.0 |
| C-H | [CH2]c1cccc(NCNC(C)=O)c1 + [H] | 89.5 |
| N-H | CC(=O)NC[N]c1cccc(C)c1 + [H] | 89.6 |
| C-N | CC([NH])=O + [CH2]Nc1cccc(C)c1 | 90.4 |
| C-H | CC(=O)N[CH]Nc1cccc(C)c1 + [H] | 93.5 |
| C-N | C[C]=O + Cc1cccc(NC[NH])c1 | 98.2 |
| C-H | [CH2]C(=O)NCNc1cccc(C)c1 + [H] | 98.3 |
| C-N | CC(=O)NC[NH] + Cc1c[c]ccc1 | 102.1 |
| C-C | CC(=O)NCNc1c[c]ccc1 + [CH3] | 102.8 |
| N-H | CC(=O)[N]CNc1cccc(C)c1 + [H] | 107.8 |
| C-H | CC(=O)NCNc1[c]ccc(C)c1 + [H] | 111.8 |
| C-H | CC(=O)NCNc1c[c]cc(C)c1 + [H] | 112.2 |
| C-H | CC(=O)NCNc1[c]c(C)ccc1 + [H] | 113.4 |
| C-H | CC(=O)NCNc1cc[c]c(C)c1 + [H] | 113.5 |

C=CN(O)C(=O)O

| bond | radicals formed | bond dissociation enthalpy (kcal/mol) |
| --- | --- | --- |
| N-O | C=C[N]C(=O)O + [OH] | 53.6 |
| C-N | C=C[N]O + O=[C]O | 70.5 |
| O-H | C=CN([O])C(=O)O + [H] | 73.8 |
| C-N | [CH]=C + O=C(O)[N]O | 85.7 |
| C-O | C=CN(O)[C]=O + [OH] | 108.7 |
| C-H | C=[C]N(O)C(=O)O + [H] | 111.0 |
| C-H | [CH]=CN(O)C(=O)O + [H] | 115.0 |

c1ccc(Cc2ccno2)cc1

| bond | radicals formed | bond dissociation enthalpy (kcal/mol) |
| --- | --- | --- |
| C-H | [CH](c1ccccc1)c1ccno1 + [H] | 82.1 |
| C-C | [c]1ccccc1 + [CH2]c1ccno1 | 90.6 |
| C-C | [CH2]c1ccccc1 + [c]1ccno1 | 99.7 |
| C-H | [c]1cccc(Cc2ccno2)c1 + [H] | 112.8 |
| C-H | [c]1ccccc1Cc1ccno1 + [H] | 112.9 |
| C-H | [c]1ccc(Cc2ccno2)cc1 + [H] | 113.0 |
| C-H | [c]1cc(Cc2ccccc2)on1 + [H] | 116.6 |
| C-H | [c]1cnoc1Cc1ccccc1 + [H] | 121.8 |

CC(=O)SCC=O

| bond | radicals formed | bond dissociation enthalpy (kcal/mol) |
| --- | --- | --- |
| C-S | CC(=O)[S] + [CH2]C=O | 69.5 |
| C-S | C[C]=O + O=CC[S] | 75.5 |
| C-C | [CH2]SC(C)=O + [CH]=O | 76.6 |
| C-C | [CH3] + O=[C]SCC=O | 84.6 |
| C-H | CC(=O)S[CH]C=O + [H] | 85.9 |
| C-H | CC(=O)SC[C]=O + [H] | 89.3 |
| C-H | [CH2]C(=O)SCC=O + [H] | 97.2 |

CS(=O)(=O)c1ccccc1C#N

| bond | radicals formed | bond dissociation enthalpy (kcal/mol) |
| --- | --- | --- |
| C-S | [CH3] + N#Cc1ccccc1[S](=O)=O | 73.7 |
| C-S | C[S](=O)=O + N#Cc1[c]cccc1 | 80.5 |
| C-H | [CH2]S(=O)(=O)c1ccccc1C#N + [H] | 104.3 |
| C-H | CS(=O)(=O)c1c[c]ccc1C#N + [H] | 113.6 |
| C-H | CS(=O)(=O)c1cc[c]cc1C#N + [H] | 113.8 |
| C-H | CS(=O)(=O)c1ccc[c]c1C#N + [H] | 114.8 |
| C-H | CS(=O)(=O)c1[c]cccc1C#N + [H] | 115.7 |
| C-C | CS(=O)(=O)c1[c]cccc1 + [C]#N | 131.1 |